Reaction enthalpies from bond strengths (computed, gas phase, 298.15 K, bond dissociation enthalpies in kcal/mol, ±0.5 kcal/mol):

CC(C)CC(C)(C)Br + O → CO + CCCC(C)(C)Br; broken C-C in CC(C)CC(C)(C)Br 85.6, O-H in O 118.6; formed C-O in CO 91.8, C-H in CCCC(C)(C)Br 98.6; ΔH 204.2 - 190.4 = 13.8 kcal/mol

CN(CF)C(=O)CCO + C → CO + CCC(=O)N(C)CF; broken O-C in CN(CF)C(=O)CCO 97.3, C-H in C 104.7; formed O-C in CO 91.8, C-H in CCC(=O)N(C)CF 101.9; ΔH 202.0 - 193.7 = 8.3 kcal/mol

CS(=O)CC(=O)C=[N+]=[N-] + F → CS(=O)CF + [N-]=[N+]=CC=O; broken C-C in CS(=O)CC(=O)C=[N+]=[N-] 84.0, F-H in F 136.3; formed C-F in CS(=O)CF 107.7, C-H in [N-]=[N+]=CC=O 88.6; ΔH 220.3 - 196.3 = 24.0 kcal/mol